## Enthalpies of homolysis, calculated (isolated molecules, 298.15 K, ±0.4 kcal/mol)

### CC(=N)OCN

{"bond": "C-O", "radicals_formed": "CC(=N)[O] + [CH2]N", "enthalpy_of_homolysis_kcal_per_mol": 79.5}
{"bond": "C-N", "radicals_formed": "[CH2]OC(C)=N + amino radical, [NH2]", "enthalpy_of_homolysis_kcal_per_mol": 91.9}
{"bond": "C-C", "radicals_formed": "methyl radical, [CH3] + N=[C]OCN", "enthalpy_of_homolysis_kcal_per_mol": 94.1}
{"bond": "C-H", "radicals_formed": "[CH2]C(=N)OCN + hydrogen atom, [H]", "enthalpy_of_homolysis_kcal_per_mol": 96.2}
{"bond": "C-H", "radicals_formed": "CC(=N)O[CH]N + hydrogen atom, [H]", "enthalpy_of_homolysis_kcal_per_mol": 97.9}
{"bond": "N-H", "radicals_formed": "CC(=[N])OCN + hydrogen atom, [H]", "enthalpy_of_homolysis_kcal_per_mol": 98.1}
{"bond": "C-O", "radicals_formed": "C[C]=N + NC[O]", "enthalpy_of_homolysis_kcal_per_mol": 98.9}
{"bond": "N-H", "radicals_formed": "CC(=N)OC[NH] + hydrogen atom, [H]", "enthalpy_of_homolysis_kcal_per_mol": 104.9}

### CC(=N)OCN(C)C

{"bond": "C-O", "radicals_formed": "CC(=N)[O] + [CH2]N(C)C", "enthalpy_of_homolysis_kcal_per_mol": 75.9}
{"bond": "C-N", "radicals_formed": "C[N]COC(C)=N + methyl radical, [CH3]", "enthalpy_of_homolysis_kcal_per_mol": 81.5}
{"bond": "C-N", "radicals_formed": "[CH2]OC(C)=N + C[N]C", "enthalpy_of_homolysis_kcal_per_mol": 83.1}
{"bond": "C-C", "radicals_formed": "methyl radical, [CH3] + CN(C)CO[C]=N", "enthalpy_of_homolysis_kcal_per_mol": 93.4}
{"bond": "C-H", "radicals_formed": "[CH2]N(C)COC(C)=N + hydrogen atom, [H]", "enthalpy_of_homolysis_kcal_per_mol": 93.6}
{"bond": "C-H", "radicals_formed": "CC(=N)O[CH]N(C)C + hydrogen atom, [H]", "enthalpy_of_homolysis_kcal_per_mol": 96.1}
{"bond": "C-H", "radicals_formed": "[CH2]C(=N)OCN(C)C + hydrogen atom, [H]", "enthalpy_of_homolysis_kcal_per_mol": 96.2}
{"bond": "C-O", "radicals_formed": "C[C]=N + CN(C)C[O]", "enthalpy_of_homolysis_kcal_per_mol": 97.5}
{"bond": "N-H", "radicals_formed": "CC(=[N])OCN(C)C + hydrogen atom, [H]", "enthalpy_of_homolysis_kcal_per_mol": 97.8}

### CC(=N)OCO

{"bond": "C-O", "radicals_formed": "CC(=N)[O] + [CH2]O", "enthalpy_of_homolysis_kcal_per_mol": 85.2}
{"bond": "C-C", "radicals_formed": "methyl radical, [CH3] + N=[C]OCO", "enthalpy_of_homolysis_kcal_per_mol": 96.3}
{"bond": "C-H", "radicals_formed": "[CH2]C(=N)OCO + hydrogen atom, [H]", "enthalpy_of_homolysis_kcal_per_mol": 96.4}
{"bond": "C-H", "radicals_formed": "CC(=N)O[CH]O + hydrogen atom, [H]", "enthalpy_of_homolysis_kcal_per_mol": 97.4}
{"bond": "C-O", "radicals_formed": "C[C]=N + [O]CO", "enthalpy_of_homolysis_kcal_per_mol": 98.5}
{"bond": "N-H", "radicals_formed": "CC(=[N])OCO + hydrogen atom, [H]", "enthalpy_of_homolysis_kcal_per_mol": 99.8}
{"bond": "C-O", "radicals_formed": "[CH2]OC(C)=N + hydroxyl radical, [OH]", "enthalpy_of_homolysis_kcal_per_mol": 101.8}
{"bond": "O-H", "radicals_formed": "CC(=N)OC[O] + hydrogen atom, [H]", "enthalpy_of_homolysis_kcal_per_mol": 108.3}